Computed forces (±0.009 eV/Å), one bond to hydrogen stretched or pressed. Atoms in the order of the SMILES, hydrogens last

| molecule | bond | relaxed length (Å) | length (Å) | force on H, away from its neighbour (eV/Å) | energy above the relaxed shape (eV) |
| --- | --- | --- | --- | --- | --- |
| O=C1[C@@H](C(F)F)CC[C@@H]1[N+](=O)[O-] | C7–H16 | 1.08 | 1.31 | -4.00 | 0.53 |
| O=C(O)[C@@H]1CC(=O)N([N+](=O)[O-])C1 | C4–H14 | 1.09 | 1.31 | -3.91 | 0.52 |
| Nc1ccc(/N=C/C=C/F)cc1 | C12–H21 | 1.09 | 1.01 | 3.81 | 0.15 |
| CC(C)[C@@H](C=O)/C=C\Oc1ccccc1 | C1–H17 | 1.09 | 1.31 | -3.94 | 0.53 |